# Electron affinities of radicals (computed, gas phase, 298.15 K, machine-learned potential, ±2 kJ/mol)

{"radical": "[NH]Cc1ncccc1F", "anion": "[NH-]Cc1ncccc1F", "electron_affinity_kj_per_mol": 98}
{"radical": "[NH]Cc1ncccc1-c1ccccc1", "anion": "[NH-]Cc1ncccc1-c1ccccc1", "electron_affinity_kj_per_mol": 122}
{"radical": "[NH]c1cccnc1N", "anion": "[NH-]c1cccnc1N", "electron_affinity_kj_per_mol": 159}
{"radical": "[NH]c1ncccc1N", "anion": "[NH-]c1ncccc1N", "electron_affinity_kj_per_mol": 173}
{"radical": "[NH]c1cccnc1C1CC1", "anion": "[NH-]c1cccnc1C1CC1", "electron_affinity_kj_per_mol": 176}
{"radical": "[NH]c1cccnc1Cc1ccccc1", "anion": "[NH-]c1cccnc1Cc1ccccc1", "electron_affinity_kj_per_mol": 200}
{"radical": "[NH]c1cccnc1Br", "anion": "[NH-]c1cccnc1Br", "electron_affinity_kj_per_mol": 207}
{"radical": "[NH]c1ncccc1CO", "anion": "[NH-]c1ncccc1CO", "electron_affinity_kj_per_mol": 234}
{"radical": "Nc1ncccc1C[O]", "anion": "Nc1ncccc1C[O-]", "electron_affinity_kj_per_mol": 255}
{"radical": "NCc1cccnc1[S]", "anion": "NCc1cccnc1[S-]", "electron_affinity_kj_per_mol": 274}
{"radical": "[NH]c1ncccc1C(=O)O", "anion": "[NH-]c1ncccc1C(=O)O", "electron_affinity_kj_per_mol": 329}
{"radical": "O=C(O)c1cccnc1[S]", "anion": "O=C(O)c1cccnc1[S-]", "electron_affinity_kj_per_mol": 336}
{"radical": "[O]c1ncccc1C(=O)O", "anion": "O=C(O)c1cccnc1[O-]", "electron_affinity_kj_per_mol": 369}
{"radical": "Nc1ncccc1C([O])=O", "anion": "Nc1ncccc1C(=O)[O-]", "electron_affinity_kj_per_mol": 379}
{"radical": "[O]C(=O)c1cccnc1C(F)(F)F", "anion": "O=C([O-])c1cccnc1C(F)(F)F", "electron_affinity_kj_per_mol": 392}
{"radical": "[O]C(=O)c1cccnc1O", "anion": "O=C([O-])c1cccnc1O", "electron_affinity_kj_per_mol": 432}